Electron affinities of radicals (computed, isolated molecules, 298.15 K, ±0.5 kcal/mol):

| radical | anion | electron affinity (kcal/mol) |
| --- | --- | --- |
| [C]#CCCC(C=O)CCl | [C-]#CCCC(C=O)CCl | 77.1 |
| [CH2]C(=O)OCC=NCSC | [CH2-]C(=O)OCC=NCSC | 48.8 |